# Computed geometry and vibrations (isolated molecules, Å, at the energy minimum)

## C=C[C@@H]1CCSCC[C@@H]1[C@@H](OC)Sc1ccccc1, C16H22OS2

41
C16H22OS2
H 0.91 2.62 2.71
H 0.36 -3.19 -2.67
C -1.83 -3.82 1.02
H -0.94 1.79 -2.14
C 1.00 0.03 -1.52
C 0.42 -2.12 -2.66
H 3.03 -0.03 -2.10
C -0.68 -3.05 1.18
H 0.09 -1.58 -3.54
H -3.98 -3.84 1.02
C -3.19 -1.89 1.48
H 0.09 1.26 3.52
C -0.60 1.98 -1.12
C 0.36 3.17 -1.14
H 2.83 -0.08 -0.37
C -3.08 -3.24 1.16
C -0.04 2.09 2.82
S 0.71 -0.79 1.75
H -4.17 -1.44 1.59
H 0.71 3.41 -0.14
H -0.91 -0.02 -0.55
C -2.05 -1.12 1.67
H 0.30 -3.49 1.05
S 1.81 3.01 -2.22
H -1.47 2.28 -0.53
H 1.40 1.26 0.95
H 0.74 0.41 -2.51
H -0.80 2.77 3.20
H 2.75 2.28 -0.18
C 2.47 0.41 -1.28
C 0.41 0.80 0.89
H -0.16 4.05 -1.51
H -1.74 -4.87 0.77
C -0.05 0.66 -0.56
C -0.79 -1.69 1.50
C 2.81 1.90 -1.20
H 1.22 -2.02 -0.73
C 0.89 -1.46 -1.59
H -2.13 -0.08 1.93
H 3.84 2.05 -1.53
O -0.51 1.63 1.57

Vibrational wavenumbers, cm⁻¹: 21, 37, 45, 68, 76, 95, 106, 130, 136, 173, 190, 205, 244, 252, 264, 270, 286, 312, 335, 356, 399, 405, 413, 458, 484, 486, 520, 557, 588, 624, 670, 686, 704, 707, 719, 752, 754, 762, 859, 862, 884, 927, 932, 934, 959, 966, 980, 991, 1006, 1015, 1020, 1026, 1040, 1046, 1088, 1097, 1105, 1116, 1130, 1143, 1160, 1173, 1183, 1192, 1201, 1205, 1227, 1240, 1249, 1260, 1296, 1306, 1315, 1322, 1330, 1338, 1348, 1353, 1372, 1379, 1399, 1422, 1461, 1464, 1472, 1474, 1476, 1483, 1494, 1497, 1515, 1520, 1621, 1633, 1687, 3003, 3019, 3021, 3037, 3038, 3043, 3046, 3049, 3072, 3078, 3093, 3097, 3101, 3136, 3146, 3167, 3179, 3186, 3195, 3207, 3218, 3229
Zero-point energy: 914 kJ/mol
Entropy at 298.15 K (vibrations below 60 cm^-1 counted as 60): 594.5 J/(mol K)
Rotational constants (GHz): 0.524, 0.224, 0.192

## C=C[C@@H]1CCc2c(OCC(C)C)cc(NO)nc2C1, C15H22N2O2

41
C15H22N2O2
C 1.38 -3.74 -1.74
H 2.07 -2.69 0.69
C -0.03 1.78 0.88
H 1.66 -1.27 2.43
C 0.73 -4.00 -0.39
H -2.79 4.28 -1.03
C 1.17 -0.43 1.95
H 0.01 3.88 0.57
N 0.61 1.90 2.06
C -1.83 4.16 -1.53
C -0.76 -4.26 -0.53
C -0.67 3.04 0.36
H 0.95 -2.86 -2.22
O 1.96 -0.10 4.57
H 2.90 -0.21 4.73
C -1.76 1.67 -1.39
H 1.21 -4.87 0.06
H -0.51 4.98 -2.95
H 1.23 -4.59 -2.41
C 1.19 0.82 2.55
H -1.26 -3.41 -0.99
H -2.64 1.62 -0.74
H -0.10 2.97 -1.71
H -0.93 -5.13 -1.17
H 1.46 1.79 4.26
H 2.46 -3.57 -1.64
H 0.56 -3.06 1.55
C -0.86 0.47 -1.13
N 1.91 1.05 3.74
H -1.44 -0.45 -1.13
C -1.46 5.06 -2.44
H -1.22 -4.45 0.44
H -2.09 5.90 -2.69
H -1.58 3.23 0.94
C 1.00 -2.85 0.57
C 0.50 -0.54 0.74
C -0.12 0.59 0.18
O 0.40 -1.68 0.03
C -1.02 2.98 -1.12
H -2.13 1.64 -2.42
H -0.14 0.37 -1.94

Vibrational wavenumbers, cm⁻¹: 33, 38, 52, 62, 79, 82, 118, 138, 156, 184, 195, 210, 226, 237, 242, 268, 282, 316, 327, 349, 374, 376, 392, 429, 471, 503, 516, 531, 574, 610, 641, 679, 692, 713, 740, 756, 828, 832, 838, 863, 910, 926, 927, 934, 966, 966, 978, 994, 1004, 1019, 1022, 1029, 1065, 1078, 1114, 1130, 1152, 1164, 1168, 1182, 1200, 1215, 1230, 1249, 1269, 1278, 1283, 1302, 1316, 1324, 1350, 1369, 1375, 1376, 1382, 1391, 1401, 1408, 1415, 1426, 1451, 1465, 1472, 1482, 1492, 1494, 1501, 1503, 1504, 1514, 1521, 1526, 1638, 1647, 1693, 3009, 3010, 3016, 3019, 3027, 3030, 3036, 3038, 3060, 3074, 3083, 3093, 3110, 3113, 3118, 3122, 3128, 3143, 3234, 3254, 3531, 3826
Zero-point energy: 928 kJ/mol
Entropy at 298.15 K (vibrations below 60 cm^-1 counted as 60): 595.5 J/(mol K)
Rotational constants (GHz): 0.413, 0.241, 0.160

## C=C[C@@H]1CCc2cc(Oc3nnns3)ccc2CS[C@H]1NNCN, C15H20N6OS2

44
C15H20N6OS2
H -0.03 -3.32 0.08
C -0.93 -2.15 1.62
H -2.59 1.41 -1.02
C -1.70 -0.42 -0.48
H 0.14 3.47 0.94
C 1.11 0.40 -1.46
N -3.17 -2.57 3.58
C -1.66 -1.00 1.86
C 0.22 1.53 -1.99
C -2.04 -0.14 0.85
C -2.16 0.55 -1.54
C -0.52 -1.91 -2.13
H -2.97 0.09 -2.11
N -3.85 -2.48 5.71
C 0.39 2.64 0.30
H -0.56 3.47 -1.35
H 3.53 -0.83 -1.07
C -2.66 -1.42 3.94
H 3.55 2.43 0.44
H 2.87 0.97 -2.30
H 3.73 1.36 1.64
H -1.58 1.93 -3.05
S 1.09 -1.12 -2.51
C 4.46 0.73 -0.12
N -3.84 -3.13 4.62
H 5.13 -0.01 0.31
C -0.98 -1.59 -0.75
H -0.93 0.35 -3.34
N 3.27 0.01 -0.55
H 0.81 0.09 -0.46
H 4.97 1.20 -0.97
C -0.60 -2.43 0.30
H 0.77 1.97 -2.83
C 0.00 2.62 -0.97
O -1.96 -0.59 3.17
C -1.13 1.08 -2.55
H -0.65 -2.81 2.42
H -1.25 -1.62 -2.88
N 2.47 0.86 -1.37
H -0.34 -2.98 -2.24
H 0.97 1.83 0.74
N 4.20 1.77 0.84
H -2.58 0.76 1.10
S -3.00 -1.03 5.57

Vibrational wavenumbers, cm⁻¹: 11, 24, 34, 43, 52, 57, 63, 96, 102, 145, 149, 178, 202, 211, 218, 236, 263, 266, 284, 296, 319, 330, 346, 367, 381, 421, 450, 460, 487, 491, 522, 536, 563, 583, 591, 594, 626, 653, 686, 693, 696, 734, 748, 764, 782, 797, 814, 839, 863, 877, 892, 901, 908, 922, 929, 932, 939, 957, 964, 969, 1000, 1021, 1040, 1046, 1085, 1098, 1108, 1124, 1157, 1163, 1166, 1177, 1183, 1203, 1225, 1232, 1252, 1262, 1267, 1275, 1277, 1297, 1310, 1320, 1323, 1332, 1337, 1380, 1391, 1394, 1402, 1407, 1457, 1459, 1467, 1481, 1490, 1497, 1500, 1514, 1522, 1536, 1632, 1659, 1676, 1690, 2992, 2994, 3024, 3047, 3072, 3077, 3092, 3113, 3125, 3126, 3126, 3149, 3183, 3195, 3222, 3235, 3408, 3439, 3499, 3582
Zero-point energy: 926 kJ/mol
Entropy at 298.15 K (vibrations below 60 cm^-1 counted as 60): 663.0 J/(mol K)
Rotational constants (GHz): 0.341, 0.107, 0.099

## C=C[C@@H]1CCc2nnn([C@@H](C)C3CCCCCC3)c2C1, C17H27N3

47
C17H27N3
N -1.27 0.84 0.94
C 3.38 -0.08 2.62
C -0.04 2.73 1.86
H -1.05 -0.89 -5.79
H -1.92 -1.46 -2.26
H 0.52 1.48 0.20
H 4.41 0.13 0.76
C -2.13 -0.41 -2.51
C -4.06 -0.56 -0.85
H -0.23 0.12 -1.62
H 2.21 1.67 3.05
H -3.82 0.91 -2.41
H 3.12 -2.59 1.17
H 0.38 0.23 2.95
C -1.83 0.44 -0.23
N -2.12 0.63 1.96
C 0.92 -1.02 1.31
N -3.22 0.11 1.47
H -4.10 -1.65 -0.77
C 1.90 -1.17 0.14
H 0.93 3.20 1.93
C -3.07 -0.02 0.13
H -0.10 -1.26 0.98
H 2.01 -0.23 -0.40
C -1.26 0.48 -1.60
H -1.25 1.50 -1.99
H 1.16 -1.78 2.06
H 4.14 0.44 3.22
C 3.27 -1.68 0.59
H -5.06 -0.18 -0.63
H -1.96 0.82 -4.33
H 5.00 -1.19 1.74
C 0.07 1.36 1.19
H -0.70 3.38 1.27
H -4.21 -0.69 -3.00
H 2.63 1.48 1.37
C 2.29 0.93 2.25
H 3.85 -1.96 -0.29
H -1.09 -2.12 -4.42
H 1.49 -1.89 -0.58
H 2.98 -0.87 3.26
C -1.78 -0.18 -3.95
C 4.09 -0.69 1.41
C -3.63 -0.15 -2.26
H -0.47 2.62 2.85
C 0.90 0.35 1.99
C -1.28 -1.11 -4.76

Vibrational wavenumbers, cm⁻¹: 20, 29, 52, 66, 79, 94, 131, 141, 165, 198, 220, 243, 259, 266, 272, 295, 308, 326, 335, 348, 370, 386, 440, 479, 488, 500, 505, 531, 571, 670, 679, 689, 715, 741, 753, 780, 807, 830, 838, 852, 863, 904, 911, 938, 941, 967, 972, 975, 993, 1007, 1021, 1022, 1041, 1053, 1065, 1081, 1097, 1099, 1115, 1131, 1141, 1154, 1166, 1176, 1189, 1210, 1226, 1229, 1240, 1259, 1262, 1265, 1282, 1297, 1303, 1315, 1317, 1320, 1322, 1334, 1353, 1364, 1366, 1379, 1380, 1385, 1396, 1398, 1402, 1404, 1409, 1416, 1424, 1465, 1482, 1487, 1490, 1491, 1492, 1496, 1502, 1502, 1506, 1510, 1514, 1536, 1631, 1694, 2999, 3011, 3012, 3012, 3017, 3018, 3028, 3028, 3033, 3035, 3043, 3052, 3053, 3062, 3063, 3068, 3070, 3073, 3080, 3081, 3087, 3093, 3129, 3131, 3143, 3144, 3235
Zero-point energy: 1109 kJ/mol
Entropy at 298.15 K (vibrations below 60 cm^-1 counted as 60): 585.3 J/(mol K)
Rotational constants (GHz): 0.497, 0.220, 0.173